**Electron affinities of radicals (computed, gas phase, 298.15 K, ±1.9 kJ/mol)**

| radical | anion | electron affinity (kJ/mol) |
| --- | --- | --- |
| C#CCOC(=O)[CH]S | C#CCOC(=O)[CH-]S | 179.3 |
| C#CCOC(=O)C[S] | C#CCOC(=O)C[S-] | 245.6 |
| N=C([O])CBr | N=C([O-])CBr | 314.2 |
| [C]#CCOC(=O)CS | [C-]#CCOC(=O)CS | 335.3 |